## Bond lengths and angles, computed (gas phase, atoms numbered as in the SMILES, hydrogens last)

### CC(C)(C)C/C=C\c1cccc(C(F)(F)F)c1

bond	length (Å)
C1-C2	1.526
C2-C3	1.527
C2-C4	1.528
C2-C5	1.543
C5-C6	1.497
C6=C7	1.340
C7-C8	1.474
C8:C9	1.400
C9:C10	1.387
C10:C11	1.391
C11:C12	1.388
C12-C13	1.499
C13-F14	1.336
C13-F15	1.340
C13-F16	1.343
C12:C17	1.391
C17:C8	1.393

angle	value (degrees)
C1-C2-C3	109.2
C1-C2-C4	109.4
C1-C2-C5	110.8
C3-C2-C4	109.0
C3-C2-C5	107.8
C4-C2-C5	110.6
C2-C5-C6	115.6
C5-C6-C7	128.1
C6-C7-C8	127.4
C7-C8-C9	119.4
C7-C8-C17	122.4
C9-C8-C17	118.2
C8-C9-C10	121.1
C9-C10-C11	120.3

### N#Cc1ccc(C/C=C\CCO)cc1

bond	length (Å)
N1#C2	1.158
C2-C3	1.434
C3:C4	1.395
C4:C5	1.388
C5:C6	1.395
C6-C7	1.509
C7-C8	1.504
C8=C9	1.337
C9-C10	1.498
C10-C11	1.526
C11-O12	1.417
C6:C13	1.395
C13:C14	1.387
C14:C3	1.396

angle	value (degrees)
N1-C2-C3	179.9
C2-C3-C4	120.0
C2-C3-C14	119.9
C4-C3-C14	120.1
C3-C4-C5	119.7
C4-C5-C6	120.7
C5-C6-C7	120.6
C5-C6-C13	119.0
C7-C6-C13	120.5
C6-C7-C8	111.1
C7-C8-C9	127.0
C8-C9-C10	127.1
C9-C10-C11	110.7
C10-C11-O12	111.8

### N#C[C@]12CCC[C@](O)(C=O)[C@@H]1N[C@](NN)(OC(F)(F)F)N2

bond	length (Å)
N1#C2	1.157
C2-C3	1.485
C3-C4	1.524
C4-C5	1.534
C5-C6	1.534
C6-C7	1.544
C7-O8	1.409
C7-C9	1.523
C9=O10	1.210
C7-C11	1.519
C11-N12	1.454
N12-C13	1.435
C13-N14	1.426
N14-N15	1.425
C13-O16	1.499
O16-C17	1.336
C17-F18	1.326
C17-F19	1.352
C17-F20	1.329
C13-N21	1.434
C11-C3	1.525
N21-C3	1.456

angle	value (degrees)
N1-C2-C3	175.1
C2-C3-C4	107.8
C2-C3-C11	114.3
C2-C3-N21	111.2
C4-C3-C11	108.3
C4-C3-N21	117.7
C11-C3-N21	97.6
C3-C4-C5	107.9
C4-C5-C6	113.2
C5-C6-C7	115.5
C6-C7-O8	109.3
C6-C7-C9	111.3
C6-C7-C11	106.2
O8-C7-C9	107.8

### N#C[C@]12CCC[C@@](O)(C=O)[C@H]1N[C@](NN)(OC(F)(F)F)N2

bond	length (Å)
N1#C2	1.156
C2-C3	1.466
C3-C4	1.535
C4-C5	1.520
C5-C6	1.523
C6-C7	1.528
C7-O8	1.405
C7-C9	1.515
C9=O10	1.207
C7-C11	1.540
C11-N12	1.458
N12-C13	1.432
C13-N14	1.427
N14-N15	1.415
C13-O16	1.467
O16-C17	1.345
C17-F18	1.339
C17-F19	1.324
C17-F20	1.331
C13-N21	1.454
C11-C3	1.544
N21-C3	1.480

angle	value (degrees)
N1-C2-C3	177.3
C2-C3-C4	110.2
C2-C3-C11	112.1
C2-C3-N21	109.5
C4-C3-C11	112.6
C4-C3-N21	109.4
C11-C3-N21	102.8
C3-C4-C5	112.3
C4-C5-C6	109.6
C5-C6-C7	110.1
C6-C7-O8	109.4
C6-C7-C9	109.4
C6-C7-C11	112.4
O8-C7-C9	109.4

### N#C[C@]12CCC[C@@](O)(C=O)[C@H]1N[C@@](NN)(OC(F)(F)F)N2

bond	length (Å)
N1#C2	1.156
C2-C3	1.466
C3-C4	1.534
C4-C5	1.520
C5-C6	1.522
C6-C7	1.528
C7-O8	1.405
C7-C9	1.513
C9=O10	1.208
C7-C11	1.539
C11-N12	1.458
N12-C13	1.431
C13-N14	1.438
N14-N15	1.424
C13-O16	1.476
O16-C17	1.338
C17-F18	1.328
C17-F19	1.347
C17-F20	1.329
C13-N21	1.438
C11-C3	1.545
N21-C3	1.479

angle	value (degrees)
N1-C2-C3	177.8
C2-C3-C4	110.5
C2-C3-C11	112.4
C2-C3-N21	109.1
C4-C3-C11	112.5
C4-C3-N21	109.7
C11-C3-N21	102.4
C3-C4-C5	111.9
C4-C5-C6	109.7
C5-C6-C7	110.2
C6-C7-O8	109.8
C6-C7-C9	109.2
C6-C7-C11	112.0
O8-C7-C9	109.4

### C/C=C/[C@H](O)[S@@](C)=O

bond	length (Å)
C1-C2	1.494
C2=C3	1.333
C3-C4	1.485
C4-O5	1.388
C4-S6	1.861
S6-C7	1.792
S6=O8	1.495

angle	value (degrees)
C1-C2-C3	124.1
C2-C3-C4	123.7
C3-C4-O5	113.0
C3-C4-S6	112.6
O5-C4-S6	106.4
C4-S6-C7	97.8
C4-S6-O8	100.8
C7-S6-O8	105.9